**Calculated deprotonation enthalpies (isolated molecules, 298.15 K, ±1.9 kJ/mol)**

NCc1cncs1

ion formed     atom  deprotonation enthalpy (kJ/mol)
[NH-]Cc1cncs1  N     1606

O=C(O)Cc1cncs1

ion formed          atom  deprotonation enthalpy (kJ/mol)
O=C([O-])Cc1cncs1   O     1396
O=C(O)[CH-]c1cncs1  C     1436